**Tautomers, calculated (isolated molecules, 298.15 K, ±3 kJ/mol)**

tautomer A,tautomer B,ΔH (A to B) (kJ/mol),ΔG (A to B) (kJ/mol)
C#Cc1cc(C(C)(C)C)cc(NC(C)=O)n1,C#Cc1cc(C(C)(C)C)cc(=NC(C)=O)[nH]1,34.2,35.9
C#Cc1cc(C(C)(C)C)cc(NC(C)=O)n1,C#Cc1cc(C(C)(C)C)cc(=NC(=C)O)[nH]1,142.3,145.6
C#Cc1cc(C(C)(C)C)cc(NC(C)=O)n1,C#Cc1cc(C(C)(C)C)cc(N=C(C)O)n1,25.8,29.6
C#Cc1cc(C(C)(C)C)cc(NC(C)=O)n1,C#Cc1cc(C(C)(C)C)cc(NC(=C)O)n1,89.6,93.2